## Reaction enthalpies from bond strengths, computed (isolated molecules, 298.15 K, bond dissociation enthalpies in kJ/mol, ±3 kJ/mol)

CC(CCC(F)(F)F)c1ccccc1 + CCl (chloromethane) → C (methane) + FC(F)(F)CCC(CCl)c1ccccc1
Broken: H-C in CC(CCC(F)(F)F)c1ccccc1 426, C-Cl in CCl (chloromethane) 350
Formed: H-C in C (methane) 438, C-Cl in FC(F)(F)CCC(CCl)c1ccccc1 355
ΔH = 776 - 793 = -17 kJ/mol